Enthalpies of isomers, calculated (gas phase, 298.15 K):

**C5H8ClFS2 (±0.19 kcal/mol)**

isomer,relative enthalpy (kcal/mol)
F[C@@H]1C[C@@](S)(Cl)CCS1,0.0
F[C@@H]1C[C@](S)(Cl)CCS1,0.7

**C11H19NSi (±0.2 kcal/mol)**

isomer,relative enthalpy (kcal/mol)
C=C[C@@H](C#N)C[C@@H](C=C)[Si](C)(C)C,0.7
C=C[C@@H](C#N)C[C@H](C=C)[Si](C)(C)C,0.0

**C7H13NO (±0.4 kcal/mol)**

isomer,relative enthalpy (kcal/mol)
NC/C=C/C=C/CCO,24.8
C=C(C)C/C(O)=C/CN,16.3
C[C@@]12CCC[C@@H]1OCN2,0.0
C=CCCN(C)C(C)=O,4.8
C=CC[C@@H](N)C[C@@H]1CO1,38.4
C=C(C)/C=N/CCOC,30.5
CO/N=C/C=C/C(C)C,48.4
C1C[C@@H]2CNC[C@@H]2CO1,10.6